## Geometry (computed, isolated molecules, Å, at the energy minimum)

### C=CCCN(C)C=O, C6H11NO

19
C6H11NO
C -1.793 -1.180 -1.288
C -1.591 0.030 -0.770
C -0.427 0.904 -1.117
C 0.375 1.301 0.124
N 0.822 0.158 0.895
C 1.823 -0.709 0.324
C 0.201 -0.154 2.058
O -0.706 0.478 2.564
H -1.112 -1.596 -2.020
H -2.642 -1.783 -1.001
H -2.281 0.416 -0.027
H 0.211 0.395 -1.843
H -0.773 1.826 -1.590
H -0.240 1.902 0.790
H 1.248 1.889 -0.169
H 1.462 -1.192 -0.586
H 2.725 -0.144 0.087
H 2.079 -1.484 1.044
H 0.620 -1.058 2.523

Rotational constants (GHz): 2.541, 1.547, 1.347

### C=CCCN(C=O)CC, C7H13NO

22
C7H13NO
C -0.918 2.692 0.106
C -1.509 1.536 0.405
C -1.783 0.451 -0.587
C -0.942 -0.803 -0.342
N 0.481 -0.554 -0.501
C 0.987 -0.483 -1.751
O 0.337 -0.622 -2.772
C 1.326 -0.393 0.668
C 1.635 -1.710 1.363
H -0.612 2.914 -0.908
H -0.734 3.444 0.859
H -1.805 1.345 1.432
H -1.585 0.804 -1.599
H -2.836 0.161 -0.539
H -1.234 -1.574 -1.055
H -1.106 -1.186 0.665
H 2.069 -0.282 -1.761
H 0.837 0.300 1.354
H 2.250 0.085 0.343
H 2.237 -1.536 2.254
H 2.184 -2.374 0.697
H 0.721 -2.218 1.669

Rotational constants (GHz): 1.812, 1.242, 0.943

### C=CCCN(C=O)CC#CC, C9H13NO

24
C9H13NO
C 2.929 1.538 0.096
C 2.086 1.306 1.101
C 0.598 1.394 0.991
C -0.086 0.074 1.351
N 0.360 -1.034 0.533
C 1.045 -2.079 1.058
O 1.494 -3.016 0.428
C 0.168 -0.975 -0.906
C -1.217 -0.669 -1.267
C -2.354 -0.396 -1.564
C -3.732 -0.091 -1.936
H 2.566 1.828 -0.882
H 3.998 1.451 0.224
H 2.486 1.015 2.068
H 0.212 2.157 1.671
H 0.315 1.697 -0.018
H 0.131 -0.185 2.388
H -1.167 0.183 1.252
H 1.151 -1.997 2.150
H 0.836 -0.226 -1.340
H 0.466 -1.946 -1.296
H -3.759 0.587 -2.787
H -4.267 -0.999 -2.205
H -4.257 0.382 -1.109

Rotational constants (GHz): 1.309, 0.668, 0.520

### C=CCCN(C=O)CC(=O)O, C7H11NO3

22
C7H11NO3
C -1.747 1.710 0.160
C -1.950 0.432 0.477
C -1.566 -0.722 -0.397
C -0.459 -1.569 0.232
N 0.794 -0.844 0.366
C 1.231 -0.387 1.551
O 2.204 0.350 1.685
C 1.540 -0.499 -0.835
C 1.300 0.936 -1.303
O 0.753 1.193 -2.342
O 1.745 1.883 -0.480
H -1.295 1.991 -0.782
H -2.032 2.505 0.834
H -2.402 0.184 1.433
H -2.425 -1.376 -0.562
H -1.242 -0.359 -1.374
H -0.278 -2.461 -0.368
H -0.755 -1.895 1.230
H 0.644 -0.741 2.405
H 1.235 -1.165 -1.636
H 2.602 -0.631 -0.629
H 2.103 1.466 0.334

Rotational constants (GHz): 1.240, 1.049, 0.836

### C=CCCN(C=O)CCC, C8H15NO

25
C8H15NO
C -2.890 0.240 1.574
C -2.154 -0.836 1.301
C -0.805 -1.103 1.889
C 0.317 -1.040 0.850
N 0.452 0.282 0.261
C 1.090 1.238 0.971
O 1.576 1.074 2.076
C -0.082 0.546 -1.062
C 0.750 -0.069 -2.183
C 2.162 0.492 -2.242
H -2.542 0.989 2.273
H -3.856 0.395 1.115
H -2.532 -1.570 0.595
H -0.785 -2.099 2.338
H -0.585 -0.381 2.675
H 0.132 -1.749 0.043
H 1.261 -1.299 1.327
H 1.133 2.203 0.443
H -0.122 1.629 -1.188
H -1.108 0.180 -1.101
H 0.230 0.118 -3.125
H 0.784 -1.153 -2.059
H 2.146 1.571 -2.403
H 2.729 0.042 -3.055
H 2.699 0.302 -1.314

Rotational constants (GHz): 1.759, 0.865, 0.704

### C=CCCN(C=O)CCCl, C7H12ClNO

22
C7H12ClNO
C -1.722 0.912 2.104
C -0.464 0.475 2.136
C -0.043 -0.912 1.769
C 0.822 -0.970 0.507
N 0.124 -0.538 -0.692
C -0.562 -1.424 -1.449
O -1.183 -1.136 -2.456
C 0.128 0.852 -1.107
C 1.039 1.105 -2.290
Cl 2.751 0.796 -1.866
H -1.974 1.927 2.374
H -2.532 0.257 1.810
H 0.327 1.158 2.434
H -0.926 -1.537 1.622
H 0.537 -1.349 2.586
H 1.713 -0.354 0.619
H 1.162 -1.993 0.350
H -0.501 -2.453 -1.064
H -0.885 1.130 -1.402
H 0.423 1.466 -0.260
H 0.790 0.448 -3.116
H 0.975 2.141 -2.608

Rotational constants (GHz): 1.390, 0.709, 0.590